# Computed reaction thermochemistry (gas phase, 298.15 K, machine-learned potential, ±0.02 eV)

reaction: type | ΔH (eV) | Gibbs energy of reaction (eV) | log10 K
O=CC(F)(F)F + hydroxylamine, NO = ON=CC(F)(F)F + water, O: oxime formation | -0.706 | -0.638 | 10.8
O=CC(F)(F)F + hydrogen cyanide, C#N = N#CC(O)C(F)(F)F: addition of hydrogen cyanide to the carbonyl group | -0.725 | -0.234 | 3.9
O=CC(F)(F)F + methanol, CO = COC(O)C(F)(F)F: addition of methanol to the carbonyl group | -0.785 | -0.222 | 3.8
O=CC(F)(F)F + methylamine, CN = CN=CC(F)(F)F + water, O: imine formation with methylamine | -0.407 | -0.349 | 5.9
O=CC(F)(F)F + water, O = OC(O)C(F)(F)F: hydration of the carbonyl group | -0.571 | -0.063 | 1.1
O=CC(F)(F)F + methane, C = formaldehyde, C=O + CC(F)(F)F: exchange of groups with methane | -0.149 | -0.153 | 2.6
O=CC(F)(F)F + methane, C = acetaldehyde, CC=O + fluoroform, FC(F)F: exchange of groups with methane | -0.152 | -0.209 | 3.5
O=CC(F)(F)F + hydrogen, [H][H] = OCC(F)(F)F: hydrogenation of the C=O bond | -1.168 | -0.776 | 13.1
COC1CCCSC1 + hydrogen peroxide, OO = COC1CCCS(=O)C1 + water, O: oxidation of the sulfur atom with hydrogen peroxide | -2.250 | -2.188 | 37.0
COC1CCCSC1 + chlorine, ClCl = COC1CCCSC1Cl + hydrogen chloride, Cl: chlorination of a saturated carbon | -1.260 | -1.215 | 20.5
COC1CCCSC1 + chlorine, ClCl = COC1CSCCC1Cl + hydrogen chloride, Cl: chlorination of a saturated carbon | -1.302 | -1.257 | 21.3